# Conformers of CNC[C@@]1(N)[C@H](OC)CCO[C@@]1(C=O)NC (calculated, isolated molecules, atoms numbered as in the SMILES, hydrogens last, ±0.004 eV)

conformer	shape	ΔE (eV)
1	C1-N2-C3-C4 175°; N2-C3-C4-N5 -48°; C3-C4-N5-H23 45°; C4-C6-O7-C8 168°; O11-C12-C13-O14 153°; C3 on C4 equatorial; N5 on C4 axial; O7 on C6 equatorial; C13 on C12 equatorial; N15 on C12 axial; hydrogen bond N2-H···O7 2.15 Å; hydrogen bond N5-H···N2 2.24 Å	0.000
2	C1-N2-C3-C4 166°; N2-C3-C4-N5 -65°; C3-C4-N5-H23 155°; C4-C6-O7-C8 166°; O11-C12-C13-O14 17°; C3 on C4 axial; N5 on C4 equatorial; O7 on C6 axial; C13 on C12 axial; N15 on C12 equatorial	0.098
3	C1-N2-C3-C4 165°; N2-C3-C4-N5 -68°; C3-C4-N5-H23 170°; C4-C6-O7-C8 160°; O11-C12-C13-O14 163°; C3 on C4 axial; N5 on C4 equatorial; O7 on C6 axial; C13 on C12 axial; N15 on C12 equatorial	0.187
4	C1-N2-C3-C4 132°; N2-C3-C4-N5 51°; C3-C4-N5-H23 -166°; C4-C6-O7-C8 160°; O11-C12-C13-O14 133°; C3 on C4 equatorial; N5 on C4 axial; O7 on C6 equatorial; C13 on C12 equatorial; N15 on C12 axial	0.238
5	C1-N2-C3-C4 -174°; N2-C3-C4-N5 176°; C3-C4-N5-H23 -63°; C4-C6-O7-C8 168°; O11-C12-C13-O14 16°; C3 on C4 axial; N5 on C4 equatorial; O7 on C6 axial; C13 on C12 axial; N15 on C12 equatorial; hydrogen bond N2-H···O11 2.21 Å	0.253